## Computed reaction energies (isolated molecules, 298.15 K, ±3 kJ/mol)

reaction: ΔH (kJ/mol); ΔG (kJ/mol)
Sc1ccc(C2CC2)s1 + chlorine, ClCl ⇌ Sc1ccc(C2CC2Cl)s1 + hydrogen chloride, Cl: -116.9; -114.8
Sc1ccc(C2CC2)s1 + nitric acid, O[N+](=O)[O-] ⇌ O=[N+]([O-])c1cc(C2CC2)sc1S + water, O: -122.0; -113.8